Calculated bond strengths (gas phase, 298.15 K, some bonds left out, from a machine-learned potential, ±0.7 kcal/mol):

**NNCOc1nc(NN)nn1CCCC12CCCC1CCO2**

bond: radicals formed, bond dissociation enthalpy (kcal/mol)
N-N: [NH2] + [NH]COc1nc(NN)nn1CCCC12CCCC1CCO2, 69.4
C-N: [NH]N + [CH2]Oc1nc(NN)nn1CCCC12CCCC1CCO2, 73.9
C-O: [CH2]NN + NNc1nc([O])n(CCCC23CCCC2CCO3)n1, 54.4
C-O: NNC[O] + NNc1n[c]n(CCCC23CCCC2CCO3)n1, 112.4
C-N: NNCOc1n[c]nn1CCCC12CCCC1CCO2 + [NH]N, 93.3
N-N: [NH]c1nc(OCNN)n(CCCC23CCCC2CCO3)n1 + [NH2], 55.3
C-N: NNCOC1=NC(NN)=N[N]1 + [CH2]CCC12CCCC1CCO2, 75.8
C-C: [CH2]n1nc(NN)nc1OCNN + [CH2]CC12CCCC1CCO2, 83.9
C-C: [CH2]Cn1nc(NN)nc1OCNN + [CH2]C12CCCC1CCO2, 91.3
C-C: [CH2]CCn1nc(NN)nc1OCNN + C1C[C]2OCCC2C1, 88.0
N-H: [NH]NCOc1nc(NN)nn1CCCC12CCCC1CCO2 + [H], 83.1
N-H: N[N]COc1nc(NN)nn1CCCC12CCCC1CCO2 + [H], 84.2
C-H: NN[CH]Oc1nc(NN)nn1CCCC12CCCC1CCO2 + [H], 101.1
N-H: N[N]c1nc(OCNN)n(CCCC23CCCC2CCO3)n1 + [H], 73.8
N-H: [NH]Nc1nc(OCNN)n(CCCC23CCCC2CCO3)n1 + [H], 81.7
C-H: NNCOc1nc(NN)nn1[CH]CCC12CCCC1CCO2 + [H], 92.7
C-H: NNCOc1nc(NN)nn1C[CH]CC12CCCC1CCO2 + [H], 98.6
C-H: NNCOc1nc(NN)nn1CC[CH]C12CCCC1CCO2 + [H], 99.5
C-H: NNCOc1nc(NN)nn1CCCC12[CH]CCC1CCO2 + [H], 98.5
C-H: NNCOc1nc(NN)nn1CCCC12C[CH]CC1CCO2 + [H], 98.3
C-H: NNCOc1nc(NN)nn1CCCC12CC[CH]C1CCO2 + [H], 97.0
C-H: NNCOc1nc(NN)nn1CCCC12CCC[C]1CCO2 + [H], 100.7
C-H: NNCOc1nc(NN)nn1CCCC12CCCC1[CH]CO2 + [H], 97.8
C-H: NNCOc1nc(NN)nn1CCCC12CCCC1C[CH]O2 + [H], 93.7

**NNCOc1nnsn1**

N-N: [NH2] + [NH]COc1nnsn1, 68.7
C-N: [NH]N + [CH2]Oc1nnsn1, 73.3
C-O: NNC[O] + [c]1nnsn1, 110.6
N-H: [NH]NCOc1nnsn1 + [H], 84.9
N-H: N[N]COc1nnsn1 + [H], 83.7
C-H: NN[CH]Oc1nnsn1 + [H], 99.8

**NNCc1[nH]c(C(N)=O)cc1CCCc1onnc1C(Cl)CCBr**

N-N: [NH2] + [NH]Cc1[nH]c(C(N)=O)cc1CCCc1onnc1C(Cl)CCBr, 65.2
C-N: [NH]N + [CH2]c1[nH]c(C(N)=O)cc1CCCc1onnc1C(Cl)CCBr, 52.3
C-C: [CH2]NN + NC(=O)c1cc(CCCc2onnc2C(Cl)CCBr)[c][nH]1, 102.5
C-C: NNCc1[nH][c]cc1CCCc1onnc1C(Cl)CCBr + N[C]=O, 114.0
C-N: NNCc1[nH]c([C]=O)cc1CCCc1onnc1C(Cl)CCBr + [NH2], 100.7
C-C: NNCc1[c]cc(C(N)=O)[nH]1 + [CH2]CCc1onnc1C(Cl)CCBr, 110.9
C-C: [CH2]c1cc(C(N)=O)[nH]c1CNN + [CH2]Cc1onnc1C(Cl)CCBr, 80.4
C-C: [CH2]Cc1cc(C(N)=O)[nH]c1CNN + [CH2]c1onnc1C(Cl)CCBr, 81.0
C-C: NNCc1[nH]c(C(N)=O)cc1CCCc1[c]nno1 + Cl[CH]CCBr, 110.0
C-Cl: NNCc1[nH]c(C(N)=O)cc1CCCc1onnc1[CH]CCBr + [Cl], 73.3
C-C: NNCc1[nH]c(C(N)=O)cc1CCCc1onnc1[CH]Cl + [CH2]CBr, 76.8
C-C: [CH2]C(Cl)c1nnoc1CCCc1cc(C(N)=O)[nH]c1CNN + [CH2]Br, 91.9
C-Br: [CH2]CC(Cl)c1nnoc1CCCc1cc(C(N)=O)[nH]c1CNN + [Br], 72.3
N-H: [NH]NCc1[nH]c(C(N)=O)cc1CCCc1onnc1C(Cl)CCBr + [H], 80.3
N-H: N[N]Cc1[nH]c(C(N)=O)cc1CCCc1onnc1C(Cl)CCBr + [H], 81.7
C-H: NN[CH]c1[nH]c(C(N)=O)cc1CCCc1onnc1C(Cl)CCBr + [H], 79.7
N-H: NNCC1=C(CCCc2onnc2C(Cl)CCBr)C=C(C(N)=O)[N]1 + [H], 94.3
N-H: [NH]C(=O)c1cc(CCCc2onnc2C(Cl)CCBr)c(CNN)[nH]1 + [H], 112.1
C-H: NNCc1[nH]c(C(N)=O)[c]c1CCCc1onnc1C(Cl)CCBr + [H], 117.9
C-H: NNCc1[nH]c(C(N)=O)cc1[CH]CCc1onnc1C(Cl)CCBr + [H], 85.6
C-H: NNCc1[nH]c(C(N)=O)cc1C[CH]Cc1onnc1C(Cl)CCBr + [H], 99.3
C-H: NNCc1[nH]c(C(N)=O)cc1CC[CH]c1onnc1C(Cl)CCBr + [H], 88.1
C-H: NNCc1[nH]c(C(N)=O)cc1CCCc1onnc1[C](Cl)CCBr + [H], 87.8
C-H: NNCc1[nH]c(C(N)=O)cc1CCCc1onnc1C(Cl)[CH]CBr + [H], 96.5
C-H: NNCc1[nH]c(C(N)=O)cc1CCCc1onnc1C(Cl)C[CH]Br + [H], 97.5